**Conformers (computed, gas phase, atoms numbered as in the SMILES, hydrogens last, ±0.4 kJ/mol)**

**CC(=O)Nc1ccc(/C(=N/O)NO)cc1CCc1nnns1**

{"conformer": "1", "shape": "C1-C2-N4-C5 178°; C2-N4-C5-C6 4°; C7-C8-C9-N10 143°; C9-N10-O11-H29 -178°; C8-C9-N12-O13 -51°; hydrogen bond N4-H···N19 2.30 Å", "delta_e_kj_per_mol": 0.0}
{"conformer": "2", "shape": "C1-C2-N4-C5 176°; C2-N4-C5-C6 -2°; C7-C8-C9-N10 48°; C9-N10-O11-H29 -175°; C8-C9-N12-O13 -35°", "delta_e_kj_per_mol": 8.0}
{"conformer": "3", "shape": "C1-C2-N4-C5 -170°; C2-N4-C5-C6 118°; C7-C8-C9-N10 -130°; C9-N10-O11-H29 -173°; C8-C9-N12-O13 -35°", "delta_e_kj_per_mol": 11.2}
{"conformer": "4", "shape": "C1-C2-N4-C5 179°; C2-N4-C5-C6 0°; C7-C8-C9-N10 -143°; C9-N10-O11-H29 179°; C8-C9-N12-O13 51°", "delta_e_kj_per_mol": 13.0}
{"conformer": "5", "shape": "C1-C2-N4-C5 176°; C2-N4-C5-C6 -2°; C7-C8-C9-N10 30°; C9-N10-O11-H29 179°; C8-C9-N12-O13 42°", "delta_e_kj_per_mol": 15.9}

**CCOC(C)(C)n1cccn1**

{"conformer": "1", "shape": "C1-C2-O3-C4 -166°; C2-O3-C4-C5 -175°; O3-C4-N7-C8 42°", "delta_e_kj_per_mol": 0.0}
{"conformer": "2", "shape": "C1-C2-O3-C4 108°; C2-O3-C4-C5 -58°; O3-C4-N7-C8 42°", "delta_e_kj_per_mol": 6.0}
{"conformer": "3", "shape": "C1-C2-O3-C4 -169°; C2-O3-C4-C5 -65°; O3-C4-N7-C8 -117°", "delta_e_kj_per_mol": 6.6}
{"conformer": "4", "shape": "C1-C2-O3-C4 -68°; C2-O3-C4-C5 -43°; O3-C4-N7-C8 49°", "delta_e_kj_per_mol": 8.0}
{"conformer": "5", "shape": "C1-C2-O3-C4 -173°; C2-O3-C4-C5 72°; O3-C4-N7-C8 2°", "delta_e_kj_per_mol": 10.5}

**CC(C)(C)C1=C[C@@H]1C(=O)O**

{"conformer": "1", "shape": "C1-C2-C5-C6 122°; C6-C7-C8-O9 -28°; C7-C8-O10-H22 180°", "delta_e_kj_per_mol": 0.0}
{"conformer": "2", "shape": "C1-C2-C5-C6 121°; C6-C7-C8-O9 155°; C7-C8-O10-H22 -180°", "delta_e_kj_per_mol": 2.2}
{"conformer": "3", "shape": "C1-C2-C5-C6 124°; C6-C7-C8-O9 157°; C7-C8-O10-H22 2°", "delta_e_kj_per_mol": 14.3}

**CN(C)c1cnc(/C=N/O)s1**

{"conformer": "1", "shape": "C1-N2-C4-C5 -13°; N6-C7-C8-N9 180°; C8-N9-O10-H20 180°", "delta_e_kj_per_mol": 0.0}
{"conformer": "2", "shape": "C1-N2-C4-C5 149°; N6-C7-C8-N9 2°; C8-N9-O10-H20 -180°", "delta_e_kj_per_mol": 19.1}

**CN(C)c1cnc(/C=N\O)s1**

{"conformer": "1", "shape": "C1-N2-C4-C5 154°; N6-C7-C8-N9 -180°; C8-N9-O10-H20 -180°", "delta_e_kj_per_mol": 0.0}
{"conformer": "2", "shape": "C1-N2-C4-C5 151°; N6-C7-C8-N9 2°; C8-N9-O10-H20 -180°", "delta_e_kj_per_mol": 24.8}

**CO[C@@]1(C(=O)c2nc(CCO)n[nH]2)CNCC[C@@H]2CCCC[C@H]21**

{"conformer": "1", "shape": "C1-O2-C3-C4 -68°; O2-C3-C4-O5 -2°; C3-C4-C6-N7 1°; N7-C8-C9-C10 -167°; C8-C9-C10-O11 -66°; C17 on C18 equatorial; C3 on C23 equatorial; hydrogen bond O11-H···N12 2.17 Å; hydrogen bond N15-H···O2 2.28 Å", "delta_e_kj_per_mol": 0.0}
{"conformer": "2", "shape": "C1-O2-C3-C4 -68°; O2-C3-C4-O5 -2°; C3-C4-C6-N7 1°; N7-C8-C9-C10 67°; C8-C9-C10-O11 -177°; C17 on C18 equatorial; C3 on C23 equatorial; hydrogen bond N15-H···O2 2.28 Å", "delta_e_kj_per_mol": 8.4}
{"conformer": "3", "shape": "C1-O2-C3-C4 -68°; O2-C3-C4-O5 -2°; C3-C4-C6-N7 0°; N7-C8-C9-C10 72°; C8-C9-C10-O11 -180°; C17 on C18 equatorial; C3 on C23 equatorial; hydrogen bond N15-H···O2 2.29 Å", "delta_e_kj_per_mol": 8.9}
{"conformer": "4", "shape": "C1-O2-C3-C4 -61°; O2-C3-C4-O5 -1°; C3-C4-C6-N7 0°; N7-C8-C9-C10 28°; C8-C9-C10-O11 -67°; C17 on C18 equatorial; C3 on C23 equatorial; hydrogen bond O11-H···N7 2.09 Å", "delta_e_kj_per_mol": 10.0}